Bond dissociation enthalpy by substituent (calculated, gas phase, 298.15 K, ±0.02 eV)

| substituent | molecule | product | bond dissociation enthalpy (eV) |
| --- | --- | --- | --- |
| chloro | N#CCNC(=O)CCl | [CH2]C#N + [NH]C(=O)CCl | 3.798 |
| ethynyl | C#CCC(=O)NCC#N | C#CCC([NH])=O + [CH2]C#N | 3.804 |
| hydroxymethyl | N#CCNC(=O)CCO | [CH2]C#N + [NH]C(=O)CCO | 3.724 |
| cyano | N#CCNC(=O)CC#N | [CH2]C#N + N#CCC([NH])=O | 3.791 |
| dimethylamino | CN(C)CC(=O)NCC#N | CN(C)CC([NH])=O + [CH2]C#N | 3.888 |
| carboxy | N#CCNC(=O)CC(=O)O | [CH2]C#N + [NH]C(=O)CC(=O)O | 3.804 |
| methylthio | CSCC(=O)NCC#N | CSCC([NH])=O + [CH2]C#N | 3.781 |
| nitro | N#CCNC(=O)C[N+](=O)[O-] | [CH2]C#N + [NH]C(=O)C[N+](=O)[O-] | 3.781 |
| cyclopropyl | N#CCNC(=O)CC1CC1 | [CH2]C#N + [NH]C(=O)CC1CC1 | 3.738 |
| acetamido | CC(=O)NCC(=O)NCC#N | CC(=O)NCC([NH])=O + [CH2]C#N | 3.821 |
| amino | N#CCNC(=O)CN | [CH2]C#N + [NH]C(=O)CN | 3.785 |
| H | CC(=O)NCC#N | CC([NH])=O + [CH2]C#N | 3.682 |

| substituent | molecule | product | bond dissociation enthalpy (eV) |
| --- | --- | --- | --- |
| nitro | O=C(OC[N+](=O)[O-])C(O)c1ccccc1 | O=C(O[CH][N+](=O)[O-])C(O)c1ccccc1 + [H] | 4.356 |
| mercapto | O=C(OCS)C(O)c1ccccc1 | O=C(O[CH]S)C(O)c1ccccc1 + [H] | 4.209 |
| acetamido | CC(=O)NCOC(=O)C(O)c1ccccc1 | CC(=O)N[CH]OC(=O)C(O)c1ccccc1 + [H] | 4.337 |
| formyl | O=CCOC(=O)C(O)c1ccccc1 | O=C[CH]OC(=O)C(O)c1ccccc1 + [H] | 3.878 |
| amino | NCOC(=O)C(O)c1ccccc1 | N[CH]OC(=O)C(O)c1ccccc1 + [H] | 4.288 |
| trifluoromethyl | O=C(OCC(F)(F)F)C(O)c1ccccc1 | O=C(O[CH]C(F)(F)F)C(O)c1ccccc1 + [H] | 4.365 |
| H | COC(=O)C(O)c1ccccc1 | [CH2]OC(=O)C(O)c1ccccc1 + [H] | 4.344 |
| hydroxy | O=C(OCO)C(O)c1ccccc1 | O=C(O[CH]O)C(O)c1ccccc1 + [H] | 4.362 |
| isopropyl | CC(C)COC(=O)C(O)c1ccccc1 | CC(C)[CH]OC(=O)C(O)c1ccccc1 + [H] | 4.314 |
| chloro | O=C(OCCl)C(O)c1ccccc1 | O=C(O[CH]Cl)C(O)c1ccccc1 + [H] | 4.290 |
| acetyl | CC(=O)COC(=O)C(O)c1ccccc1 | CC(=O)[CH]OC(=O)C(O)c1ccccc1 + [H] | 3.956 |
| methoxy | COCOC(=O)C(O)c1ccccc1 | CO[CH]OC(=O)C(O)c1ccccc1 + [H] | 4.302 |

| substituent | molecule | product | bond dissociation enthalpy (eV) |
| --- | --- | --- | --- |
| amino | NCNC(=O)OCN | NCNC([O])=O + [CH2]N | 3.799 |
| methoxy | COCOC(=O)NCN | [CH2]OC + NCNC([O])=O | 3.924 |
| nitro | NCNC(=O)OC[N+](=O)[O-] | NCNC([O])=O + [CH2][N+](=O)[O-] | 3.852 |
| H | COC(=O)NCN | [CH3] + NCNC([O])=O | 3.816 |
| fluoro | NCNC(=O)OCF | NCNC([O])=O + [CH2]F | 4.128 |
| hydroxy | NCNC(=O)OCO | NCNC([O])=O + [CH2]O | 4.090 |
| methyl | CCOC(=O)NCN | [CH2]C + NCNC([O])=O | 3.902 |
| benzyl | NCNC(=O)OCCc1ccccc1 | NCNC([O])=O + [CH2]Cc1ccccc1 | 3.948 |
| carbamoyl | NCNC(=O)OCC(N)=O | NCNC([O])=O + [CH2]C(N)=O | 3.687 |
| methylsulfonyl | CS(=O)(=O)COC(=O)NCN | [CH2]S(C)(=O)=O + NCNC([O])=O | 3.861 |
| cyclopropyl | NCNC(=O)OCC1CC1 | NCNC([O])=O + [CH2]C1CC1 | 3.803 |
| aminomethyl | NCCOC(=O)NCN | [CH2]CN + NCNC([O])=O | 3.929 |